Computed heats of reaction (gas phase, 298.15 K, ±0.6 kcal/mol)

| reaction | ΔH (kcal/mol) | Gibbs energy of reaction (kcal/mol) |
| --- | --- | --- |
| C=C(C1CC1)C(F)(F)F + [H][H] = C=C(CCC)C(F)(F)F | -36.3 | -28.6 |